# Geometry (computed, isolated molecules, Å, at the energy minimum)

35
C11H16BN3O4
C 0.815 -0.505 1.559
C 1.426 -2.722 2.079
C -1.213 -0.135 -1.249
B -2.209 3.380 -2.492
O -1.162 0.661 2.127
C 0.140 -0.222 -1.595
H 2.329 -3.298 1.872
H 1.777 0.809 -2.532
C 0.732 0.864 -2.251
H -0.410 -2.410 -0.145
C -1.933 1.013 -1.542
O -3.544 3.350 -2.218
N 1.231 -1.732 1.012
H -3.964 4.186 -2.426
H -1.710 -0.956 -0.754
H 1.142 -3.186 -0.426
H 2.584 -0.103 2.659
H 1.890 -1.213 -1.519
H -2.975 1.062 -1.258
C 1.536 -1.883 3.364
O -1.701 4.540 -3.017
C -1.358 2.112 -2.192
H 0.661 -2.048 3.989
N 0.907 -1.362 -1.354
H 1.118 0.279 3.570
C -0.007 1.999 -2.540
H 0.499 2.810 -3.053
N -0.698 -0.443 1.908
H 2.417 -2.136 3.948
C 0.662 -2.227 -0.233
H 0.582 -3.413 2.140
O -1.316 -1.498 1.961
H -0.757 4.509 -3.166
H 0.940 0.345 0.894
C 1.568 -0.427 2.878

Structure: O=[N+]([O-])[C@H]1CCCN1CNc1ccc(B(O)O)cc1

18
C5H9NO3
O 2.768 -0.459 0.265
H 0.875 1.240 0.704
H -0.652 1.682 -1.374
C 0.133 0.500 1.009
C 0.473 -0.821 0.338
C -1.337 0.932 -0.959
C -1.258 0.933 0.557
H -2.343 1.151 -1.308
H 0.514 -1.655 -1.664
O -1.009 -0.346 -1.485
H 1.023 0.046 -1.550
N 1.883 -1.206 0.657
H 0.183 0.399 2.093
C 0.318 -0.702 -1.176
H -1.484 1.929 0.940
O 2.063 -2.239 1.285
H -2.011 0.248 0.949
H -0.138 -1.634 0.719

Structure: O=[N+]([O-])[C@H]1CCCOC1

30
C11H13N3O2S
H 0.488 1.462 4.418
C 0.488 -0.691 -1.898
C -0.990 -1.993 0.395
H 1.119 -3.308 -0.861
H 1.588 -2.175 -2.979
C -0.943 -0.326 -1.539
N -1.251 1.130 -1.816
N 1.396 3.324 3.934
C -1.353 -0.573 -0.074
O -0.334 1.911 -2.002
H -2.436 -0.450 -0.031
H -0.116 -2.115 -3.388
O -2.437 1.427 -1.808
N 1.614 4.089 2.849
H 1.105 3.788 0.846
H 0.405 -4.186 -2.207
C 1.078 3.404 1.851
H 1.718 3.645 4.827
S -1.257 -3.314 -0.805
H -1.591 -2.230 1.272
C -0.722 0.400 0.816
C 0.351 -3.259 -1.636
H 0.861 0.054 -2.598
C 0.741 2.179 3.659
H 0.055 -2.029 0.701
C -0.152 1.203 1.517
C 0.508 2.186 2.297
H 1.127 -0.624 -1.015
H -1.648 -0.859 -2.174
C 0.587 -2.069 -2.553

Structure: O=[N+]([O-])[C@H]1CCCSC[C@H]1C#Cc1cn[nH]c1